Geometry and vibrations of c1ccc([C@@H](c2ccco2)C2CC2)cc1, C14H14O, computed (isolated molecules, Å, at the energy minimum)

Frequencies (harmonic, cm-1): 49, 54, 65, 74, 107, 151, 246, 261, 295, 327, 366, 414, 441, 530, 611, 622, 632, 678, 715, 746, 758, 776, 790, 817, 822, 852, 864, 867, 878, 900, 932, 937, 973, 991, 1005, 1014, 1020, 1032, 1050, 1054, 1085, 1099, 1107, 1123, 1146, 1170, 1173, 1200, 1205, 1213, 1221, 1245, 1257, 1298, 1325, 1343, 1370, 1405, 1424, 1470, 1488, 1516, 1531, 1549, 1632, 1636, 1652, 3024, 3145, 3148, 3158, 3168, 3173, 3185, 3194, 3206, 3232, 3243, 3259, 3270, 3291
Zero-point energy: 152.0 kcal/mol
Entropy at 298.15 K (vibrations below 60 cm^-1 counted as 60): 469.5 J/(mol K)
Rotational constants (GHz): 0.904, 0.498, 0.386

29
c1ccc([C@@H](c2ccco2)C2CC2)cc1
H 1.65 0.60 -4.42
H -1.67 2.97 1.69
O 2.33 -0.10 -1.30
C -0.49 -1.45 -0.02
C -0.82 -2.90 1.88
C 0.16 -0.51 0.78
C -0.38 1.91 0.24
H -0.60 -1.26 -1.08
C 1.67 0.50 -3.35
H -2.12 0.65 -0.30
H 3.49 -0.72 -2.90
H -0.04 -2.17 3.74
C -1.82 1.66 -0.11
C 1.18 0.63 -1.17
C 0.31 -0.79 2.14
C 0.66 0.80 0.21
H 0.02 2.86 -0.09
H -0.14 1.61 -2.59
H -1.48 -3.36 -0.11
C 0.74 1.03 -2.40
C -0.17 -1.97 2.69
H 0.83 -0.07 2.77
H -2.34 2.42 -0.68
H -1.48 1.19 2.03
C 2.60 -0.17 -2.63
C -1.43 1.99 1.31
C -0.98 -2.64 0.52
H -1.20 -3.82 2.30
H 1.50 1.12 0.84